Relaxed molecules: calculated positions (pm); atoms in the order of the SMILES, hydrogens last

## NC[C@@H]1N[C@@H]1C(F)(F)F

16
NC[C@@H]1N[C@@H]1C(F)(F)F
N -239.0 46.4 61.1
C -126.6 39.9 -32.1
C -36.2 -70.8 13.5
N 53.3 -39.9 126.0
C 110.5 -75.1 -3.5
C 192.2 29.9 -72.9
F 321.7 15.6 -41.8
F 157.9 154.6 -42.3
F 182.1 16.5 -206.0
H -205.4 79.7 150.6
H -307.3 113.6 29.0
H -165.2 15.3 -131.0
H -70.5 133.0 -40.0
H -84.4 -167.8 15.5
H 61.0 -118.2 189.7
H 155.7 -172.7 -15.9

## C=C(/C=C/S)C(F)F

14
C=C(/C=C/S)C(F)F
C 17.7 108.8 172.6
C -17.3 38.8 63.7
C 81.3 -13.8 -29.6
C 53.3 -83.9 -140.4
S 169.0 -148.4 -253.9
C -163.6 16.0 40.5
F -202.7 67.3 -79.5
F -192.3 -117.1 36.3
H 121.4 128.8 195.2
H -56.7 147.1 241.0
H 184.7 7.0 -4.4
H -48.5 -106.5 -168.7
H 278.8 -105.4 -190.8
H -225.0 61.2 118.0

## COC(=O)/C=C/C(F)F

15
COC(=O)/C=C/C(F)F
C 140.1 -175.1 -221.1
O 30.4 -126.2 -142.8
C 64.8 -34.1 -51.7
O 177.2 6.0 -35.2
C -54.0 10.7 24.8
C -41.7 103.1 119.7
C -158.3 150.5 198.9
F -136.8 127.3 331.0
F -172.5 284.8 184.4
H 186.6 -93.3 -275.5
H 97.1 -247.4 -289.5
H 214.0 -222.0 -156.8
H -149.2 -34.4 0.3
H 54.7 146.9 142.5
H -252.3 103.0 170.8

## COC(=O)[C@@H](C=O)/C=C/OC(F)(F)F

21
COC(=O)[C@@H](C=O)/C=C/OC(F)(F)F
C -86.1 -192.6 -338.3
O -78.7 -174.2 -196.2
C 5.5 -78.2 -157.4
O 66.7 -6.6 -231.9
C 16.0 -74.3 -6.5
C 116.7 -179.8 39.0
O 179.0 -250.6 -35.4
C 59.2 60.0 43.4
C 1.9 116.5 148.6
O 49.2 237.7 195.6
C -24.4 294.9 293.0
F -148.9 321.1 253.2
F 33.9 407.6 327.2
F -33.9 217.0 401.0
H -156.5 -273.5 -353.4
H -120.8 -101.4 -386.0
H 11.9 -218.7 -377.1
H -79.9 -102.5 37.4
H 129.2 -185.0 148.5
H 141.1 108.8 -7.7
H -81.1 74.0 203.2

## O=C/C=C/c1ccccc1

18
O=C/C=C/c1ccccc1
O 414.4 180.3 -125.7
C 297.9 193.0 -95.0
C 208.6 81.8 -62.6
C 80.6 106.6 -29.9
C -22.4 9.2 5.4
C 2.3 -128.6 9.9
C -98.8 -217.1 43.7
C -226.4 -169.8 74.0
C -252.1 -33.4 69.9
C -150.8 55.3 35.9
H 251.5 293.3 -89.7
H 250.9 -17.6 -66.5
H 48.7 210.5 -29.2
H 100.8 -166.6 -13.3
H -78.4 -323.1 46.8
H -305.0 -239.1 100.2
H -350.8 4.0 93.3
H -170.7 161.6 32.7

## CC(=O)CC[C@@H](C)OC(=O)C[S@](C)=O

30
CC(=O)CC[C@@H](C)OC(=O)C[S@](C)=O
C 8.2 26.6 -333.9
C -35.4 85.7 -202.7
O -1.7 197.0 -168.2
C -119.2 -4.9 -114.9
C -161.4 59.1 16.9
C -160.1 -37.5 134.3
C -253.9 -154.9 119.3
O -27.0 -94.9 146.4
C 67.0 -16.0 198.7
O 47.6 92.4 247.8
C 203.1 -77.7 184.5
S 281.6 -38.1 24.2
C 267.5 140.3 31.9
O 190.5 -83.8 -83.4
H 78.2 -54.3 -312.4
H 57.2 102.3 -394.4
H -76.6 -15.6 -387.8
H -204.7 -39.4 -173.5
H -56.3 -92.5 -97.1
H -261.5 101.8 9.3
H -94.5 142.1 38.9
H -180.7 17.1 226.2
H -247.6 -220.4 206.1
H -229.8 -212.9 30.5
H -356.3 -118.8 110.4
H 198.5 -186.4 186.3
H 269.7 -40.2 261.9
H 162.8 169.8 30.1
H 317.8 177.7 -57.0
H 317.1 176.5 121.7